# Calculated bond strengths (gas phase, 298.15 K, machine-learned potential, ±2 kJ/mol)

## CC(C)CNC(=O)OCC(N)=O

bond	radicals formed	bond dissociation enthalpy (kJ/mol)
C-C	isopropyl radical, C[CH]C + [CH2]NC(=O)OCC(N)=O	348.0
C-O	CC(C)CNC([O])=O + [CH2]C(N)=O	356.6
C-C	[CH2]OC(=O)NCC(C)C + N[C]=O	361.2
C-C	methyl radical, [CH3] + C[CH]CNC(=O)OCC(N)=O	374.0
C-H	CC(C)CNC(=O)O[CH]C(N)=O + hydrogen atom, [H]	393.4
C-H	CC(C)[CH]NC(=O)OCC(N)=O + hydrogen atom, [H]	396.4
C-N	[CH2]C(C)C + [NH]C(=O)OCC(N)=O	410.0
C-H	C[C](C)CNC(=O)OCC(N)=O + hydrogen atom, [H]	410.1
C-O	CC(C)CN[C]=O + NC(=O)C[O]	410.2
C-N	CC(C)CNC(=O)OC[C]=O + amino radical, [NH2]	418.3
C-H	[CH2]C(C)CNC(=O)OCC(N)=O + hydrogen atom, [H]	427.5
C-N	CC(C)C[NH] + NC(=O)CO[C]=O	431.8
N-H	CC(C)C[N]C(=O)OCC(N)=O + hydrogen atom, [H]	451.4
N-H	CC(C)CNC(=O)OCC([NH])=O + hydrogen atom, [H]	473.8

## CC(C)CNC(=O)OCC=O

bond	radicals formed	bond dissociation enthalpy (kJ/mol)
C-O	CC(C)CNC([O])=O + [CH2]C=O	336.6
C-C	[CH2]OC(=O)NCC(C)C + formyl radical, [CH]=O	340.9
C-C	isopropyl radical, C[CH]C + [CH2]NC(=O)OCC=O	349.7
C-H	CC(C)CNC(=O)O[CH]C=O + hydrogen atom, [H]	366.6
C-C	methyl radical, [CH3] + C[CH]CNC(=O)OCC=O	373.2
C-H	CC(C)CNC(=O)OC[C]=O + hydrogen atom, [H]	374.7
C-H	CC(C)[CH]NC(=O)OCC=O + hydrogen atom, [H]	399.0
C-H	C[C](C)CNC(=O)OCC=O + hydrogen atom, [H]	407.1
C-N	[CH2]C(C)C + [NH]C(=O)OCC=O	410.7
C-O	CC(C)CN[C]=O + [O]CC=O	418.7
C-H	[CH2]C(C)CNC(=O)OCC=O + hydrogen atom, [H]	426.4
C-N	CC(C)C[NH] + O=[C]OCC=O	437.0
N-H	CC(C)C[N]C(=O)OCC=O + hydrogen atom, [H]	451.1

## CC(C)CNC(=O)OCCl

bond	radicals formed	bond dissociation enthalpy (kJ/mol)
C-Cl	[CH2]OC(=O)NCC(C)C + chlorine atom, [Cl]	348.5
C-C	isopropyl radical, C[CH]C + [CH2]NC(=O)OCCl	354.4
C-O	CC(C)CNC([O])=O + [CH2]Cl	363.6
C-C	methyl radical, [CH3] + C[CH]CNC(=O)OCCl	377.8
C-O	CC(C)CN[C]=O + [O]CCl	405.3
C-H	C[C](C)CNC(=O)OCCl + hydrogen atom, [H]	407.6
C-H	CC(C)[CH]NC(=O)OCCl + hydrogen atom, [H]	409.4
C-H	CC(C)CNC(=O)O[CH]Cl + hydrogen atom, [H]	413.1
C-N	[CH2]C(C)C + [NH]C(=O)OCCl	413.5
C-H	[CH2]C(C)CNC(=O)OCCl + hydrogen atom, [H]	426.2
C-N	CC(C)C[NH] + O=[C]OCCl	434.6
N-H	CC(C)C[N]C(=O)OCCl + hydrogen atom, [H]	458.0

## CC(C)CNC(=O)OCF

bond	radicals formed	bond dissociation enthalpy (kJ/mol)
C-C	isopropyl radical, C[CH]C + [CH2]NC(=O)OCF	348.5
C-C	methyl radical, [CH3] + C[CH]CNC(=O)OCF	373.5
C-O	CC(C)CNC([O])=O + [CH2]F	396.5
C-O	CC(C)CN[C]=O + [O]CF	398.1
C-H	CC(C)[CH]NC(=O)OCF + hydrogen atom, [H]	405.8
C-H	C[C](C)CNC(=O)OCF + hydrogen atom, [H]	409.7
C-N	[CH2]C(C)C + [NH]C(=O)OCF	413.5
C-H	[CH2]C(C)CNC(=O)OCF + hydrogen atom, [H]	425.8
C-H	CC(C)CNC(=O)O[CH]F + hydrogen atom, [H]	426.1
C-N	CC(C)C[NH] + O=[C]OCF	432.3
N-H	CC(C)C[N]C(=O)OCF + hydrogen atom, [H]	454.6
C-F	[CH2]OC(=O)NCC(C)C + fluorine atom, [F]	485.2